Enthalpies of isomers, calculated (gas phase, 298.15 K, ±0.012 eV):

C7H12N2O:

isomer	enthalpy above the lowest of these (eV)
C=C[C@H]1CN[C@H](/C=N/O)C1	0.000
C=C[C@H]1CN[C@@H](/C=N/O)C1	0.013
C=C[C@H]1CN[C@@H](/C=N\O)C1	0.026
C=C[C@H]1CN[C@H](/C=N\O)C1	0.030

C9H13ClO:

isomer	enthalpy above the lowest of these (eV)
O=C1CC[C@H](C2CC2)C[C@H]1Cl	0.000
O=C1CC[C@H](C2CC2)C[C@@H]1Cl	0.053

C14H25NS:

isomer	enthalpy above the lowest of these (eV)
C1CC[C@H]2CCN[C@H]3CCCC[C@@H]3[C@H]2SC1	0.000
C1CC[C@H]2CCN[C@H]3CCCC[C@H]3[C@@H]2SC1	0.031
C1CC[C@H]2CCN[C@@H]3CCCC[C@H]3[C@H]2SC1	0.132
C1CC[C@H]2CCN[C@H]3CCCC[C@H]3[C@H]2SC1	0.137

C13H19N3O3S3:

isomer	enthalpy above the lowest of these (eV)
O=S(=O)(c1ncns1)[C@H]1C[C@H]2CCS[C@@H]2[C@H]2CCO[C@@H]2CN1	0.000
O=S(=O)(c1ncns1)[C@H]1C[C@H]2CCS[C@@H]2[C@H]2CCO[C@H]2CN1	0.071
O=S(=O)(c1ncns1)[C@H]1C[C@H]2CCS[C@@H]2[C@@H]2CCO[C@H]2CN1	0.086
O=S(=O)(c1ncns1)[C@H]1C[C@H]2CCS[C@H]2[C@H]2CCO[C@H]2CN1	0.176

C13H18N4O4S:

isomer	enthalpy above the lowest of these (eV)
NS(=O)(=O)[C@H]1CCNC[C@H]1C(=O)Nc1ccccc1/C=N/O	0.000
NS(=O)(=O)[C@H]1CCNC[C@H]1C(=O)Nc1ccccc1/C=N\O	0.251
NS(=O)(=O)[C@H]1CCNC[C@@H]1C(=O)Nc1ccccc1/C=N\O	0.366

C13H16O2:

isomer	enthalpy above the lowest of these (eV)
C=C(CO)CO/C=C/Cc1ccccc1	0.000
C=C(CO)CO/C=C\Cc1ccccc1	0.008

C8H14F3N3O2S2Si:

isomer	enthalpy above the lowest of these (eV)
CSc1nc([Si@](C)(CN)[C@@H](OC(F)(F)F)SC)no1	0.000
CSc1nc([Si@](C)(CN)[C@H](OC(F)(F)F)SC)no1	0.042

C11H19ClF2N2O3S:

isomer	enthalpy above the lowest of these (eV)
CO[C@](F)(O[C@]1(N)C[C@H](F)[C@H](Cl)[C@H](NC(C)=O)C1)SC	0.000
CO[C@](F)(O[C@]1(N)C[C@@H](NC(C)=O)[C@H](Cl)[C@H](F)C1)SC	0.029
CO[C@](F)(O[C@]1(N)C[C@@H](F)[C@H](Cl)[C@@H](NC(C)=O)C1)SC	0.096